**Proton affinities of O=CC1CCC(c2ccc(F)cc2)C1=O, computed (gas phase, 298.15 K, from a machine-learned potential, ±3 kJ/mol)**

{"ion_formed": "O=CC1CCC(c2ccc(F)cc2)C1=[OH+]", "atom": "O", "proton_affinity_kj_per_mol": 840.8}